# Geometry, computed (isolated molecules, Å, at the energy minimum)

25
C10H13FSi
H -1.943 1.003 1.584
H 1.599 1.473 1.881
C -2.730 -1.317 -0.686
H -2.347 1.837 -0.784
H -3.035 -2.139 -0.052
C 1.085 -0.239 0.677
H 3.343 2.309 0.328
C 2.369 -0.455 -1.381
C 2.784 1.411 0.110
H -2.884 -1.424 -1.751
C -1.938 -0.052 1.301
H -1.923 0.724 -2.094
H 0.033 -0.472 3.183
H 2.611 -0.973 -2.297
C 1.803 0.928 0.967
C -2.192 -0.206 -0.175
H -2.715 -0.550 1.884
C 3.044 0.706 -1.052
H -0.416 -2.290 1.651
Si -0.293 -0.823 1.783
H -0.720 1.185 -0.880
F 3.990 1.164 -1.886
C 1.391 -0.919 -0.509
C -1.773 0.945 -1.040
H 0.855 -1.825 -0.761

Structure: C=C(C)C[SiH2]c1ccc(F)cc1

25
C9H15P
H -1.824 0.757 0.371
C 0.234 1.769 -0.281
H 0.185 -3.746 -1.648
H 0.988 1.165 -2.325
H -2.621 -3.060 -0.964
H -0.713 1.921 2.314
H 0.685 2.856 3.011
H 0.551 -2.708 -0.251
P -0.921 -1.599 -1.886
C 0.348 2.122 2.295
H -1.888 -2.075 0.322
H -0.070 2.710 -0.748
H 1.809 0.340 -0.975
C 1.260 0.968 1.973
H 0.801 0.009 1.782
C -2.247 -2.070 -0.708
H 1.859 2.740 0.816
C -0.363 -0.088 -1.085
C 0.869 0.778 -1.313
C -0.897 0.765 -0.189
H 1.356 -2.440 -1.811
H -3.074 -1.366 -0.796
H 2.218 0.929 2.468
C 1.034 2.053 0.961
C 0.421 -2.730 -1.333

Structure: CP(C)C1=C[C@@H](C2CC2)C1

25
C10H12O3
O 1.604 3.563 -0.981
C -0.335 -3.994 -1.749
C -0.639 -2.036 -0.813
C -0.236 -0.723 -0.364
C 1.013 -0.265 -0.522
H 1.782 -0.865 -0.985
C -1.631 -3.967 -1.359
H -1.068 1.437 3.464
H 0.672 3.991 0.758
H -2.739 -2.304 -0.313
O 0.288 -2.825 -1.426
C 0.298 1.517 1.863
C 0.597 1.879 0.441
H 0.274 -4.727 -2.244
C -1.833 -2.689 -0.746
H -0.318 1.929 -0.156
H -2.351 -4.755 -1.489
C -0.903 1.653 2.419
H -1.755 1.988 1.840
H 2.092 2.827 -1.360
C 1.316 3.214 0.353
H -1.001 -0.139 0.122
H 1.144 1.175 2.448
O 1.500 0.948 -0.160
H 2.227 3.167 0.959

Structure: C=C[C@@H](CO)O/C=C/c1ccco1

25
C10H12O3
C -1.151 -1.863 -1.044
C -3.182 -1.407 -1.867
C 3.504 1.548 0.719
C 1.079 1.145 1.102
H 1.416 0.661 2.022
H 3.744 1.139 1.692
C 2.245 1.605 0.289
O -0.962 1.827 2.209
H -1.915 0.165 -0.865
C -2.886 -2.711 -2.082
H 0.666 3.013 2.055
H 2.012 2.008 -0.690
O -1.656 -3.010 -1.591
C 0.163 -1.984 -0.464
O 0.269 0.220 0.359
H -1.336 1.076 1.739
H 1.807 -1.159 0.590
C 0.136 2.280 1.451
C -2.054 -0.849 -1.189
H -3.415 -3.521 -2.548
H 4.324 1.912 0.117
H -4.088 -0.905 -2.153
H 0.654 -2.941 -0.558
C 0.816 -1.011 0.182
H -0.190 2.764 0.524

Structure: C=C[C@@H](CO)O/C=C\c1ccco1

9
C3H2N2OS
H -2.196 0.291 -0.120
O -1.466 1.335 -1.683
C 0.221 -0.635 0.865
N 2.315 -0.362 0.201
C -1.331 0.631 -0.711
H -0.517 -1.041 1.539
S 1.464 0.527 -0.939
N 1.537 -0.908 1.074
C -0.027 0.162 -0.226

Structure: O=Cc1cnns1

27
C8H12ClN3OS2
N -4.174 0.506 -1.890
C 2.037 -0.502 -0.732
C 0.507 1.285 -1.989
C 1.085 0.263 0.184
O -3.789 1.935 -0.318
H 1.574 -1.487 3.141
H 0.082 -2.342 0.410
C -0.075 0.676 -0.726
C 1.887 -1.064 2.187
H -0.516 -2.193 2.054
H 2.623 -0.287 2.385
C -0.317 -1.637 1.140
H 1.741 -1.549 -0.768
N -4.777 1.326 -1.177
H 0.846 2.302 -1.813
H 2.367 -1.860 1.616
S 1.912 0.210 -2.406
Cl 1.916 1.785 0.717
H -0.218 1.267 -2.799
C 0.673 -0.514 1.446
H 3.061 -0.434 -0.375
S -1.218 1.794 0.142
H 0.171 0.207 2.095
H -0.638 -0.219 -0.987
C -2.665 1.337 -0.677
H -1.270 -1.262 0.770
N -2.824 0.458 -1.630

Structure: CC(C)[C@@]1(Cl)CSC[C@@H]1Sc1nnno1